## Vibrations of C1CCS[C@H]2O[C@H]3OCS[C@]32CC1, C9H14O2S2 (calculated, isolated molecules, harmonic)

Frequencies (harmonic, cm-1): 76, 102, 116, 160, 174, 210, 245, 283, 308, 330, 367, 397, 415, 462, 500, 549, 553, 649, 652, 737, 760, 790, 818, 836, 897, 914, 951, 958, 970, 988, 1004, 1009, 1039, 1057, 1060, 1110, 1125, 1139, 1172, 1194, 1227, 1234, 1252, 1254, 1285, 1300, 1308, 1310, 1326, 1333, 1368, 1388, 1390, 1393, 1396, 1466, 1483, 1493, 1498, 1503, 1505, 3015, 3022, 3028, 3032, 3038, 3040, 3067, 3071, 3076, 3078, 3090, 3101, 3113, 3162
Zero-point energy: 141.1 kcal/mol
Entropy at 298.15 K (vibrations below 60 cm^-1 counted as 60): 443.8 J/(mol K)
Rotational constants (GHz): 0.957, 0.610, 0.502